Computed enthalpies of isomers (isolated molecules, 298.15 K, machine-learned potential, ±0.4 kcal/mol)

**C4H8BNO4**

isomer: ΔH relative to the lowest isomer listed (kcal/mol)
O/N=C(\C[C@@H]1CO1)B(O)O: 87.0
N#C[C@@](O)(CO)CB(O)O: 33.9
O=C(CB(O)O)/N=C\CO: 33.5
C/N=C(/CC(=O)O)B(O)O: 25.3
CC(=O)O[C@@H]1C[N@@]1B(O)O: 24.7
CC(=O)NC(=O)CB(O)O: 0.0

**C6H8O3**

C#CCC(O)(O)[C@@H]1CO1: 51.2
C#CCC(O)(O)CC=O: 28.3
OC(O)Cc1ccco1: 0.0

**C12H13N**

C#CCc1cccc(/C=C\CN)c1: 1.1
C#CCc1cccc(/C=C/CN)c1: 0.0